Calculated conformers (gas phase, atoms numbered as in the SMILES, hydrogens last, from a machine-learned potential, ±0.1 kcal/mol)

**Nc1ncnc(NO)n1**

conformer: shape | relative energy (kcal/mol)
- 1: H10-N1-C2-N3 2°; N5-C6-N7-O8 18°; C6-N7-O8-H14 -13°; hydrogen bond O8-H···N5 1.96 Å | 0.00
- 2: H10-N1-C2-N3 -8°; N5-C6-N7-O8 -165°; C6-N7-O8-H14 -11°; hydrogen bond O8-H···N9 1.97 Å | 0.06

**Nc1ncnc(OCCCCO)c1/C=N/O**

- 1: H17-N1-C2-N3 0°; N5-C6-O7-C8 -1°; C6-O7-C8-C9 -178°; O7-C8-C9-C10 64°; C8-C9-C10-C11 177°; hydrogen bond N1-H···N15 2.00 Å | 0.00
- 2: H17-N1-C2-N3 0°; N5-C6-O7-C8 0°; C6-O7-C8-C9 179°; O7-C8-C9-C10 -64°; C8-C9-C10-C11 -179°; hydrogen bond N1-H···N15 2.00 Å | 0.22
- 3: H17-N1-C2-N3 -180°; N5-C6-O7-C8 -2°; C6-O7-C8-C9 -82°; O7-C8-C9-C10 -179°; C8-C9-C10-C11 179°; hydrogen bond N1-H···N15 2.00 Å | 0.54
- 4: H17-N1-C2-N3 0°; N5-C6-O7-C8 -1°; C6-O7-C8-C9 177°; O7-C8-C9-C10 174°; C8-C9-C10-C11 59°; hydrogen bond N1-H···N15 2.00 Å | 0.58
- 5: H17-N1-C2-N3 179°; N5-C6-O7-C8 -1°; C6-O7-C8-C9 -179°; O7-C8-C9-C10 57°; C8-C9-C10-C11 57°; hydrogen bond N1-H···N15 2.00 Å | 0.80

**Nc1ncnc(OCCCCO)c1/C=N\O**

- 1: H17-N1-C2-N3 12°; N5-C6-O7-C8 -2°; C6-O7-C8-C9 -79°; O7-C8-C9-C10 -45°; C8-C9-C10-C11 -63°; hydrogen bond N1-H···O16 1.96 Å | 0.00
- 2: H17-N1-C2-N3 153°; N5-C6-O7-C8 0°; C6-O7-C8-C9 -82°; O7-C8-C9-C10 -176°; C8-C9-C10-C11 180°; hydrogen bond N1-H···O16 1.95 Å | 0.46
- 3: H17-N1-C2-N3 153°; N5-C6-O7-C8 -1°; C6-O7-C8-C9 -180°; O7-C8-C9-C10 71°; C8-C9-C10-C11 -68°; hydrogen bond N1-H···O16 1.95 Å | 0.54
- 4: H17-N1-C2-N3 12°; N5-C6-O7-C8 0°; C6-O7-C8-C9 -83°; O7-C8-C9-C10 174°; C8-C9-C10-C11 71°; hydrogen bond N1-H···O16 1.95 Å | 0.70

**Nc1ncncc1/C=N\O**

- 1: H11-N1-C2-N3 -153°; C6-C7-C8-N9 141°; C8-N9-O10-H16 -175°; hydrogen bond N1-H···O10 1.95 Å | 0.00
- 2: H11-N1-C2-N3 -152°; C6-C7-C8-N9 35°; C8-N9-O10-H16 177° | 1.67

**Nc1ncncc1NO**

- 1: H10-N1-C2-N3 147°; C6-C7-N8-O9 10°; C7-N8-O9-H15 -122° | 0.00
- 2: H10-N1-C2-N3 -159°; C6-C7-N8-O9 -95°; C7-N8-O9-H15 -126° | 0.57
- 3: H10-N1-C2-N3 13°; C6-C7-N8-O9 -122°; C7-N8-O9-H15 -145°; hydrogen bond N1-H···O9 2.24 Å | 0.63
- 4: H10-N1-C2-N3 -13°; C6-C7-N8-O9 -12°; C7-N8-O9-H15 -56° | 2.75

**Nc1ncnnc1/C=N\c1cnon1**

- 1: H15-N1-C2-N3 9°; N6-C7-C8-N9 -132°; C8-N9-C10-C11 63° | 0.00
- 2: H15-N1-C2-N3 -11°; N6-C7-C8-N9 100°; C8-N9-C10-C11 -122° | 0.55
- 3: H15-N1-C2-N3 155°; N6-C7-C8-N9 -49°; C8-N9-C10-C11 126° | 0.90
- 4: H15-N1-C2-N3 -162°; N6-C7-C8-N9 -138°; C8-N9-C10-C11 -144° | 1.09